Computed conformers (isolated molecules, atoms numbered as in the SMILES, hydrogens last, machine-learned potential, ±0.004 eV)

**COC(=O)CNC(=O)OCC=O**

conformer: shape, ΔE (eV)
1: C1-O2-C3-O4 -1°; O2-C3-C5-N6 -175°; C3-C5-N6-C7 69°; C5-N6-C7-O8 20°; N6-C7-O9-C10 -180°, 0.000
2: C1-O2-C3-O4 0°; O2-C3-C5-N6 -178°; C3-C5-N6-C7 -177°; C5-N6-C7-O8 -4°; N6-C7-O9-C10 -174°, 0.002
3: C1-O2-C3-O4 -1°; O2-C3-C5-N6 -172°; C3-C5-N6-C7 74°; C5-N6-C7-O8 16°; N6-C7-O9-C10 179°, 0.016
4: C1-O2-C3-O4 0°; O2-C3-C5-N6 -173°; C3-C5-N6-C7 80°; C5-N6-C7-O8 15°; N6-C7-O9-C10 -172°, 0.029
5: C1-O2-C3-O4 5°; O2-C3-C5-N6 9°; C3-C5-N6-C7 66°; C5-N6-C7-O8 17°; N6-C7-O9-C10 174°, 0.044

**COC(=O)CNC(=O)OCCN**

1: C1-O2-C3-O4 0°; O2-C3-C5-N6 -171°; C3-C5-N6-C7 62°; C5-N6-C7-O8 -164°; N6-C7-O9-C10 -176°; hydrogen bond N12-H···O4 2.24 Å, 0.000
2: C1-O2-C3-O4 0°; O2-C3-C5-N6 179°; C3-C5-N6-C7 178°; C5-N6-C7-O8 0°; N6-C7-O9-C10 178°, 0.001
3: C1-O2-C3-O4 0°; O2-C3-C5-N6 -174°; C3-C5-N6-C7 79°; C5-N6-C7-O8 17°; N6-C7-O9-C10 -176°, 0.018
4: C1-O2-C3-O4 0°; O2-C3-C5-N6 179°; C3-C5-N6-C7 -179°; C5-N6-C7-O8 1°; N6-C7-O9-C10 -179°, 0.047
5: C1-O2-C3-O4 1°; O2-C3-C5-N6 -177°; C3-C5-N6-C7 -180°; C5-N6-C7-O8 -1°; N6-C7-O9-C10 -179°, 0.054

**COC(=O)CNC(=O)OCCO**

1: C1-O2-C3-O4 -1°; O2-C3-C5-N6 -175°; C3-C5-N6-C7 63°; C5-N6-C7-O8 27°; N6-C7-O9-C10 167°; hydrogen bond O12-H···O4 2.19 Å, 0.000
2: C1-O2-C3-O4 -1°; O2-C3-C5-N6 -175°; C3-C5-N6-C7 75°; C5-N6-C7-O8 17°; N6-C7-O9-C10 -173°; hydrogen bond O12-H···O8 1.90 Å, 0.001
3: C1-O2-C3-O4 0°; O2-C3-C5-N6 176°; C3-C5-N6-C7 -79°; C5-N6-C7-O8 -15°; N6-C7-O9-C10 -176°; hydrogen bond O12-H···O8 1.89 Å, 0.002
4: C1-O2-C3-O4 0°; O2-C3-C5-N6 -180°; C3-C5-N6-C7 -179°; C5-N6-C7-O8 -1°; N6-C7-O9-C10 179°, 0.029
5: C1-O2-C3-O4 0°; O2-C3-C5-N6 -180°; C3-C5-N6-C7 178°; C5-N6-C7-O8 180°; N6-C7-O9-C10 175°; hydrogen bond O12-H···O8 1.88 Å, 0.040

**COC(=O)CNC(=O)OCNC(C)=O**

1: C1-O2-C3-O4 -2°; O2-C3-C5-N6 -6°; C3-C5-N6-C7 -72°; C5-N6-C7-O8 -15°; N6-C7-O9-C10 178°, 0.000
2: C1-O2-C3-O4 4°; O2-C3-C5-N6 14°; C3-C5-N6-C7 60°; C5-N6-C7-O8 -168°; N6-C7-O9-C10 -177°, 0.004
3: C1-O2-C3-O4 -1°; O2-C3-C5-N6 26°; C3-C5-N6-C7 58°; C5-N6-C7-O8 -162°; N6-C7-O9-C10 -174°, 0.049
4: C1-O2-C3-O4 0°; O2-C3-C5-N6 -178°; C3-C5-N6-C7 -175°; C5-N6-C7-O8 -5°; N6-C7-O9-C10 -178°, 0.089
5: C1-O2-C3-O4 0°; O2-C3-C5-N6 -179°; C3-C5-N6-C7 172°; C5-N6-C7-O8 1°; N6-C7-O9-C10 -178°, 0.093